**Bonds broken and formed (computed, isolated molecules, 298.15 K, bond dissociation enthalpies in kcal/mol, ±0.4 kcal/mol)**

Clc1cc[nH]c1 + N -> Nc1c[nH]cc1Cl + [H][H]: ΔH 15.8 kcal/mol
  broken: C-H in Clc1cc[nH]c1 121.0, N-H in N 107.2
  formed: C-N in Nc1c[nH]cc1Cl 108.3, H-H in [H][H] 104.1